Calculated bond lengths and angles (gas phase, atoms numbered as in the SMILES, hydrogens last)

C#CBCc1ccc(N)cc1

bond	length (Å)
C1#C2	1.213
C2-B3	1.522
B3-C4	1.560
C4-C5	1.519
C5:C6	1.397
C6:C7	1.387
C7:C8	1.396
C8-N9	1.395
C8:C10	1.397
C10:C11	1.386
C11:C5	1.397
C1-H12	1.063
B3-H13	1.190
C4-H14	1.087
C4-H15	1.087
C6-H16	1.082
C7-H17	1.082
N9-H18	1.006
N9-H19	1.006
C10-H20	1.082
C11-H21	1.082

angle	value (degrees)
C1-C2-B3	178.0
C2-B3-C4	121.1
B3-C4-C5	95.1
C4-C5-C6	121.1
C4-C5-C11	121.1
C6-C5-C11	117.8
C5-C6-C7	121.3
C6-C7-C8	120.5
C7-C8-N9	120.7
C7-C8-C10	118.6
N9-C8-C10	120.6
C8-C10-C11	120.5
C10-C11-C5	121.3

CS/C=C/C=C/C=C/Cc1ccccc1

bond	length (Å)
C1-S2	1.802
S2-C3	1.743
C3=C4	1.345
C4-C5	1.444
C5=C6	1.348
C6-C7	1.447
C7=C8	1.341
C8-C9	1.504
C9-C10	1.503
C10:C11	1.394
C11:C12	1.391
C12:C13	1.391
C13:C14	1.391
C14:C15	1.391
C15:C10	1.394
C1-H16	1.088
C1-H17	1.087
C1-H18	1.087
C3-H19	1.085
C4-H20	1.085
C5-H21	1.086
C6-H22	1.086
C7-H23	1.085
C8-H24	1.086
C9-H25	1.094
C9-H26	1.094
C11-H27	1.083
C12-H28	1.081
C13-H29	1.081
C14-H30	1.081
C15-H31	1.083

angle	value (degrees)
C1-S2-C3	99.7
S2-C3-C4	123.3
C3-C4-C5	123.0
C4-C5-C6	123.8
C5-C6-C7	123.4
C6-C7-C8	123.5
C7-C8-C9	125.6
C8-C9-C10	114.2
C9-C10-C11	120.7
C9-C10-C15	120.6
C11-C10-C15	118.7
C10-C11-C12	120.8
C11-C12-C13	120.1
C12-C13-C14	119.6

CS/C=C/C=C/C=C\Cc1ccccc1

bond	length (Å)
C1-S2	1.801
S2-C3	1.742
C3=C4	1.345
C4-C5	1.443
C5=C6	1.350
C6-C7	1.447
C7=C8	1.344
C8-C9	1.499
C9-C10	1.513
C10:C11	1.392
C11:C12	1.392
C12:C13	1.389
C13:C14	1.392
C14:C15	1.389
C15:C10	1.396
C1-H16	1.087
C1-H17	1.087
C1-H18	1.088
C3-H19	1.085
C4-H20	1.085
C5-H21	1.086
C6-H22	1.084
C7-H23	1.085
C8-H24	1.084
C9-H25	1.090
C9-H26	1.091
C11-H27	1.083
C12-H28	1.081
C13-H29	1.081
C14-H30	1.081
C15-H31	1.083

angle	value (degrees)
C1-S2-C3	99.8
S2-C3-C4	123.3
C3-C4-C5	123.0
C4-C5-C6	123.8
C5-C6-C7	122.9
C6-C7-C8	126.5
C7-C8-C9	126.5
C8-C9-C10	111.8
C9-C10-C11	121.2
C9-C10-C15	120.1
C11-C10-C15	118.7
C10-C11-C12	120.8
C11-C12-C13	120.1
C12-C13-C14	119.6

CS/C=C/C=C\C=C/Cc1ccccc1

bond	length (Å)
C1-S2	1.802
S2-C3	1.742
C3=C4	1.345
C4-C5	1.445
C5=C6	1.353
C6-C7	1.449
C7=C8	1.345
C8-C9	1.499
C9-C10	1.513
C10:C11	1.396
C11:C12	1.389
C12:C13	1.392
C13:C14	1.389
C14:C15	1.392
C15:C10	1.392
C1-H16	1.087
C1-H17	1.088
C1-H18	1.087
C3-H19	1.085
C4-H20	1.083
C5-H21	1.084
C6-H22	1.082
C7-H23	1.082
C8-H24	1.084
C9-H25	1.091
C9-H26	1.090
C11-H27	1.083
C12-H28	1.081
C13-H29	1.081
C14-H30	1.081
C15-H31	1.083

angle	value (degrees)
C1-S2-C3	99.8
S2-C3-C4	123.2
C3-C4-C5	122.0
C4-C5-C6	126.5
C5-C6-C7	125.6
C6-C7-C8	125.6
C7-C8-C9	126.6
C8-C9-C10	112.1
C9-C10-C11	120.2
C9-C10-C15	121.1
C11-C10-C15	118.7
C10-C11-C12	120.6
C11-C12-C13	120.2
C12-C13-C14	119.6

CS/C=C/C=C\C=C\Cc1ccccc1

bond	length (Å)
C1-S2	1.794
S2-C3	1.735
C3=C4	1.346
C4-C5	1.447
C5=C6	1.351
C6-C7	1.449
C7=C8	1.341
C8-C9	1.505
C9-C10	1.503
C10:C11	1.394
C11:C12	1.391
C12:C13	1.391
C13:C14	1.391
C14:C15	1.391
C15:C10	1.394
C1-H16	1.087
C1-H17	1.088
C1-H18	1.088
C3-H19	1.084
C4-H20	1.081
C5-H21	1.084
C6-H22	1.084
C7-H23	1.083
C8-H24	1.086
C9-H25	1.094
C9-H26	1.093
C11-H27	1.083
C12-H28	1.081
C13-H29	1.081
C14-H30	1.081
C15-H31	1.083

angle	value (degrees)
C1-S2-C3	101.8
S2-C3-C4	128.0
C3-C4-C5	122.0
C4-C5-C6	125.7
C5-C6-C7	125.2
C6-C7-C8	123.7
C7-C8-C9	125.0
C8-C9-C10	113.6
C9-C10-C11	120.5
C9-C10-C15	120.7
C11-C10-C15	118.7
C10-C11-C12	120.8
C11-C12-C13	120.1
C12-C13-C14	119.6

Fc1cnnc2[nH]ncc12

bond	length (Å)
F1-C2	1.329
C2:C3	1.381
C3:N4	1.349
N4:N5	1.317
N5:C6	1.333
C6:N7	1.356
N7:N8	1.349
N8:C9	1.319
C9:C10	1.422
C10:C2	1.382
C10:C6	1.408
C3-H11	1.079
N7-H12	1.003
C9-H13	1.075

angle	value (degrees)
F1-C2-C3	120.6
F1-C2-C10	121.6
C3-C2-C10	117.8
C2-C3-N4	123.7
C3-N4-N5	120.9
N4-N5-C6	116.0
N5-C6-N7	126.3
N5-C6-C10	127.9
N7-C6-C10	105.9
C6-N7-N8	112.1
N7-N8-C9	106.9
N8-C9-C10	110.3
C9-C10-C2	141.5
C9-C10-C6	104.8